Reaction energies (calculated, gas phase, 298.15 K, machine-learned potential, ±3 kJ/mol):

reaction	reaction enthalpy (kJ/mol)
C1Cc2nonc21 + ClCl (chlorine) ⇌ ClC1Cc2nonc21 + Cl (hydrogen chloride)	-107.8
CN(C)C1C=CC1 + O (water) ⇌ CN(C)C1CCC1O	-72.5
CN(C)C1C=CC1 + ClCl (chlorine) ⇌ CN(C)C1C=CC1Cl + Cl (hydrogen chloride)	-131.6
CON1CC1CC(C)=O + C (methane) ⇌ CC(C)=O (acetone) + CON1CC1C	14.8
CON1CC1CC(C)=O + CO (methanol) ⇌ CON1CC1CC(C)(O)OC	-42.5
NC(=O)CC(S)C(=O)O + C (methane) ⇌ CCC(N)=O + O=C(O)CS	25.1
NC(=O)CC(S)C(=O)O + O (water) ⇌ N (ammonia) + O=C(O)CC(S)C(=O)O	13.6